**Proton affinities, calculated (gas phase, 298.15 K, ±2 kJ/mol)**

CC(=O)NC(N)C(=O)NCC(C)C:

ion formed	atom	proton affinity (kJ/mol)
CC(=O)NC(N)C(=[OH+])NCC(C)C	O	938
CC(=O)NC([NH3+])C(=O)NCC(C)C	N	928
CC(=[OH+])NC(N)C(=O)NCC(C)C	O	926

CC(=O)NC(N)C(=O)NCC1CC1:

ion formed	atom	proton affinity (kJ/mol)
CC(=O)NC(N)C(=[OH+])NCC1CC1	O	939
CC(=O)NC([NH3+])C(=O)NCC1CC1	N	924
CC(=[OH+])NC(N)C(=O)NCC1CC1	O	920

CC(=O)NC(N)C(=O)NCC=O:

ion formed	atom	proton affinity (kJ/mol)
CC(=O)NC([NH3+])C(=O)NCC=O	N	932
CC(=O)NC(N)C(=[OH+])NCC=O	O	927
CC(=[OH+])NC(N)C(=O)NCC=O	O	921

CC(=O)NC(N)C(=O)NCCN:

ion formed	atom	proton affinity (kJ/mol)
CC(=O)NC(N)C(=O)NCC[NH3+]	N	991
CC(=O)NC([NH3+])C(=O)NCCN	N	953
CC(=[OH+])NC(N)C(=O)NCCN	O	946
CC(=O)NC(N)C(=[OH+])NCCN	O	931

CC(=O)NC(N)C(=O)NCCO:

ion formed	atom	proton affinity (kJ/mol)
CC(=O)NC(N)C(=[OH+])NCCO	O	950
CC(=O)NC([NH3+])C(=O)NCCO	N	942

CC(=O)NC(N)C(=O)NCN:

ion formed	atom	proton affinity (kJ/mol)
CC(=O)NC([NH3+])C(=O)NCN	N	940
CC(=O)NC(N)C(=[OH+])NCN	O	933
CC(=O)NC(N)C(=O)NC[NH3+]	N	933
CC(=[OH+])NC(N)C(=O)NCN	O	920

CC(=O)NC(N)C(=O)NCO:

ion formed	atom	proton affinity (kJ/mol)
CC(=O)NC([NH3+])C(=O)NCO	N	917
CC(=O)NC(N)C(=[OH+])NCO	O	911
CC(=[OH+])NC(N)C(=O)NCO	O	909
CC(=O)NC(N)C(=O)NC[OH2+]	O	859

CC(=O)NC(N)C(=O)NCS(C)(=O)=O:

ion formed	atom	proton affinity (kJ/mol)
CC(=O)NC([NH3+])C(=O)NCS(C)(=O)=O	N	925
CC(=[OH+])NC(N)C(=O)NCS(C)(=O)=O	O	924
CC(=O)NC(N)C(=[OH+])NCS(C)(=O)=O	O	912